Reaction enthalpies from bond strengths, computed (isolated molecules, 298.15 K, bond dissociation enthalpies in kJ/mol, machine-learned potential, ±2 kJ/mol)

CNc1nncc(O)n1 + chlorine, ClCl → Oc1cnnc(NCCl)n1 + hydrogen chloride, Cl; broken C-H in CNc1nncc(O)n1 389.1, Cl-Cl in chlorine, ClCl 242.0; formed C-Cl in Oc1cnnc(NCCl)n1 327.1, H-Cl in hydrogen chloride, Cl 431.1; ΔH 631.1 - 758.2 = -127.1 kJ/mol

CNc1nocc1Cl + bromine, BrBr → Clc1conc1Br + CNBr; broken C-N in CNc1nocc1Cl 460.4, Br-Br in bromine, BrBr 192.5; formed C-Br in Clc1conc1Br 351.9, N-Br in CNBr 207.0; ΔH 652.9 - 558.9 = 94.0 kJ/mol

COC(=O)C1CCSC1 + chlorine, ClCl → COC(=O)C1CSCC1Cl + hydrogen chloride, Cl; broken C-H in COC(=O)C1CCSC1 415.5, Cl-Cl in chlorine, ClCl 242.0; formed C-Cl in COC(=O)C1CSCC1Cl 351.5, H-Cl in hydrogen chloride, Cl 431.1; ΔH 657.5 - 782.6 = -125.1 kJ/mol